# Calculated reaction thermochemistry (gas phase, 298.15 K, from a machine-learned potential, ±3 kJ/mol)

reaction	reaction enthalpy (kJ/mol)
N#Cc1ccno1 + chlorine, ClCl -> N#Cc1cc(Cl)no1 + hydrogen chloride, Cl	-104
N#Cc1ccno1 + methane, C -> hydrogen cyanide, C#N + Cc1ccno1	0
N#Cc1ccno1 + chlorine, ClCl -> N#Cc1oncc1Cl + hydrogen chloride, Cl	-97
N#Cc1ccno1 + nitric acid, O[N+](=O)[O-] -> N#Cc1cc([N+](=O)[O-])no1 + water, O	-78
NC(=O)c1cc(-c2cccs2)no1 + chlorine, ClCl -> NC(=O)c1onc(-c2cccs2)c1Cl + hydrogen chloride, Cl	-95
NC(=O)c1cc(-c2cccs2)no1 + nitric acid, O[N+](=O)[O-] -> NC(=O)c1onc(-c2cccs2)c1[N+](=O)[O-] + water, O	-69
NC(=O)c1cc(-c2cccs2)no1 + methane, C -> Cc1cc(-c2cccs2)no1 + formamide, NC=O	23
NC(=O)c1cc(-c2cccs2)no1 + water, O -> ammonia, N + O=C(O)c1cc(-c2cccs2)no1	20
NC(=O)c1cc(Br)no1 + hydrogen chloride, Cl -> NC(=O)c1cc(Cl)no1 + hydrogen bromide, Br	4
NC(=O)c1cc(Br)no1 + water, O -> ammonia, N + O=C(O)c1cc(Br)no1	21
NC(=O)c1cc(Br)no1 + chlorine, ClCl -> NC(=O)c1onc(Br)c1Cl + hydrogen chloride, Cl	-94
NC(=O)c1cc(Br)no1 + methane, C -> Cc1cc(Br)no1 + formamide, NC=O	19
NC(=O)c1cc(C(F)(F)F)no1 + water, O -> ammonia, N + O=C(O)c1cc(C(F)(F)F)no1	21
NC(=O)c1cc(C(F)(F)F)no1 + chlorine, ClCl -> NC(=O)c1onc(C(F)(F)F)c1Cl + hydrogen chloride, Cl	-91
NC(=O)c1cc(C(F)(F)F)no1 + nitric acid, O[N+](=O)[O-] -> NC(=O)c1onc(C(F)(F)F)c1[N+](=O)[O-] + water, O	-64
NC(=O)c1cc(Cl)on1 + water, O -> ammonia, N + O=C(O)c1cc(Cl)on1	25
NC(=O)c1cc(Cl)on1 + chlorine, ClCl -> NC(=O)c1noc(Cl)c1Cl + hydrogen chloride, Cl	-90
NC(=O)c1cc(Cl)on1 + nitric acid, O[N+](=O)[O-] -> NC(=O)c1noc(Cl)c1[N+](=O)[O-] + water, O	-64
NC(=O)c1cc(F)on1 + chlorine, ClCl -> NC(=O)c1noc(F)c1Cl + hydrogen chloride, Cl	-84
NC(=O)c1cc(F)on1 + nitric acid, O[N+](=O)[O-] -> NC(=O)c1noc(F)c1[N+](=O)[O-] + water, O	-60
NC(=O)c1cc(F)on1 + water, O -> ammonia, N + O=C(O)c1cc(F)on1	25
NC(=O)c1cc(F)on1 + methane, C -> Cc1cc(F)on1 + formamide, NC=O	26
NC(=O)c1cc(OC(F)(F)F)on1 + chlorine, ClCl -> NC(=O)c1noc(OC(F)(F)F)c1Cl + hydrogen chloride, Cl	-80
NC(=O)c1cc(OC(F)(F)F)on1 + water, O -> ammonia, N + O=C(O)c1cc(OC(F)(F)F)on1	25
NC(=O)c1cc(OC(F)(F)F)on1 + nitric acid, O[N+](=O)[O-] -> NC(=O)c1noc(OC(F)(F)F)c1[N+](=O)[O-] + water, O	-57
NC(=O)c1ccno1 + nitric acid, O[N+](=O)[O-] -> NC(=O)c1cc([N+](=O)[O-])no1 + water, O	-84
NC(=O)c1ccno1 + chlorine, ClCl -> NC(=O)c1cc(Cl)no1 + hydrogen chloride, Cl	-107
NC(=O)c1ccno1 + methane, C -> Cc1ccno1 + formamide, NC=O	23
NC(=O)c1ccno1 + chlorine, ClCl -> NC(=O)c1oncc1Cl + hydrogen chloride, Cl	-95
NCc1cc(Br)on1 + nitric acid, O[N+](=O)[O-] -> NCc1noc(Br)c1[N+](=O)[O-] + water, O	-97
NCc1cc(Br)on1 + chlorine, ClCl -> NC(Cl)c1cc(Br)on1 + hydrogen chloride, Cl	-132
NCc1cc(Br)on1 + hydrogen chloride, Cl -> NCc1cc(Cl)on1 + hydrogen bromide, Br	3
NCc1cc(Br)on1 + chlorine, ClCl -> NCc1noc(Br)c1Cl + hydrogen chloride, Cl	-104
NCc1cc(C(N)=O)on1 + methane, C -> Cc1cc(CN)no1 + formamide, NC=O	23
NCc1cc(C(N)=O)on1 + water, O -> ammonia, N + NCc1cc(C(=O)O)on1	19
NCc1cc(C(N)=O)on1 + nitric acid, O[N+](=O)[O-] -> NCc1noc(C(N)=O)c1[N+](=O)[O-] + water, O	-85
NCc1cc(CC(=O)O)on1 + methane, C -> methylamine, CN + Cc1cc(CC(=O)O)on1	18
NCc1cc(CC(=O)O)on1 + chlorine, ClCl -> NC(Cl)c1cc(CC(=O)O)on1 + hydrogen chloride, Cl	-137
NCc1cc(CC(=O)O)on1 + nitric acid, O[N+](=O)[O-] -> NCc1noc(CC(=O)O)c1[N+](=O)[O-] + water, O	-115
NCc1cc(CC(=O)O)on1 + chlorine, ClCl -> NCc1cc(C(Cl)C(=O)O)on1 + hydrogen chloride, Cl	-90
NCc1cc(CO)on1 + chlorine, ClCl -> NCc1cc(C(O)Cl)on1 + hydrogen chloride, Cl	-129
NCc1cc(CO)on1 + methane, C -> methanol, CO + Cc1cc(CN)no1	11
NCc1cc(CO)on1 + chlorine, ClCl -> NCc1noc(CO)c1Cl + hydrogen chloride, Cl	-106
NCc1cc(CO)on1 + chlorine, ClCl -> NC(Cl)c1cc(CO)on1 + hydrogen chloride, Cl	-134